# Enthalpies of homolysis of C=CC(OCC=CB(O)O)[N+](=O)[O-], computed (isolated molecules, 298.15 K, from a machine-learned potential, ±2 kJ/mol)

bond	radicals formed	enthalpy of homolysis (kJ/mol)
B-O	C=CC(OCC=C[B]O)[N+](=O)[O-] + hydroxyl radical, [OH]	622.4
C-B	[CH]=CCOC(C=C)[N+](=O)[O-] + O[B]O	489.5
O-H	C=CC(OCC=CB([O])O)[N+](=O)[O-] + hydrogen atom, [H]	486.2
C-H	[CH]=CC(OCC=CB(O)O)[N+](=O)[O-] + hydrogen atom, [H]	470.3
C-H	C=[C]C(OCC=CB(O)O)[N+](=O)[O-] + hydrogen atom, [H]	466.3
C-H	C=CC(OC[C]=CB(O)O)[N+](=O)[O-] + hydrogen atom, [H]	445.4
C-H	C=CC(OCC=[C]B(O)O)[N+](=O)[O-] + hydrogen atom, [H]	427.3
C-C	[CH2]OC(C=C)[N+](=O)[O-] + [CH]=CB(O)O	411.5
C-C	vinyl radical, [CH]=C + O=[N+]([O-])[CH]OCC=CB(O)O	397.9
C-H	C=C[C](OCC=CB(O)O)[N+](=O)[O-] + hydrogen atom, [H]	351.2
C-H	C=CC(O[CH]C=CB(O)O)[N+](=O)[O-] + hydrogen atom, [H]	344.6
C-O	C=C[CH][N+](=O)[O-] + [O]CC=CB(O)O	304.6
C-O	C=CC([O])[N+](=O)[O-] + [CH2]C=CB(O)O	303.3
C-N	C=C[CH]OCC=CB(O)O + O=[N+][O-]	185.4